# Computed proton affinity by substituent (gas phase, 298.15 K, machine-learned potential, ±2 kJ/mol)

{"substituent": "cyano", "molecule": "N#Cc1nccc(O)n1", "product": "N#Cc1nc(O)cc[nH+]1", "proton_affinity_kj_per_mol": 852}
{"substituent": "H", "molecule": "Oc1ccncn1", "product": "Oc1cc[nH+]cn1", "proton_affinity_kj_per_mol": 906}
{"substituent": "4-pyridyl", "molecule": "Oc1ccnc(-c2ccncc2)n1", "product": "Oc1cc[nH+]c(-c2ccncc2)n1", "proton_affinity_kj_per_mol": 908}
{"substituent": "mercapto", "molecule": "Oc1ccnc(S)n1", "product": "Oc1cc[nH+]c(S)n1", "proton_affinity_kj_per_mol": 908}
{"substituent": "hydroxy", "molecule": "Oc1ccnc(O)n1", "product": "Oc1cc[nH+]c(O)n1", "proton_affinity_kj_per_mol": 913}
{"substituent": "ethynyl", "molecule": "C#Cc1nccc(O)n1", "product": "C#Cc1nc(O)cc[nH+]1", "proton_affinity_kj_per_mol": 913}
{"substituent": "acetyl", "molecule": "CC(=O)c1nccc(O)n1", "product": "CC(=O)c1nc(O)cc[nH+]1", "proton_affinity_kj_per_mol": 925}
{"substituent": "carbamoyl", "molecule": "NC(=O)c1nccc(O)n1", "product": "NC(=O)c1nc(O)cc[nH+]1", "proton_affinity_kj_per_mol": 928}
{"substituent": "acetoxy", "molecule": "CC(=O)Oc1nccc(O)n1", "product": "CC(=O)Oc1nc(O)cc[nH+]1", "proton_affinity_kj_per_mol": 929}
{"substituent": "amino", "molecule": "Nc1nccc(O)n1", "product": "Nc1nc(O)cc[nH+]1", "proton_affinity_kj_per_mol": 933}
{"substituent": "ethyl", "molecule": "CCc1nccc(O)n1", "product": "CCc1nc(O)cc[nH+]1", "proton_affinity_kj_per_mol": 933}
{"substituent": "tert-butyl", "molecule": "CC(C)(C)c1nccc(O)n1", "product": "CC(C)(C)c1nc(O)cc[nH+]1", "proton_affinity_kj_per_mol": 945}
{"substituent": "benzyl", "molecule": "Oc1ccnc(Cc2ccccc2)n1", "product": "Oc1cc[nH+]c(Cc2ccccc2)n1", "proton_affinity_kj_per_mol": 953}
{"substituent": "dimethylamino", "molecule": "CN(C)c1nccc(O)n1", "product": "CN(C)c1nc(O)cc[nH+]1", "proton_affinity_kj_per_mol": 960}